Conformers, calculated (isolated molecules, atoms numbered as in the SMILES, hydrogens last, ±0.1 kcal/mol):

**Cc1ccnc(N(CO)Cc2ncns2)c1**

| conformer | shape | ΔE (kcal/mol) |
| --- | --- | --- |
| 1 | N5-C6-N7-C8 -170°; C6-N7-C8-O9 64°; N7-C8-O9-H24 54°; C6-N7-C10-C11 -72°; N7-C10-C11-N12 -51°; hydrogen bond O9-H···N12 2.01 Å | 0.00 |
| 2 | N5-C6-N7-C8 171°; C6-N7-C8-O9 -65°; N7-C8-O9-H24 -53°; C6-N7-C10-C11 71°; N7-C10-C11-N12 51°; hydrogen bond O9-H···N12 2.01 Å | 0.04 |
| 3 | N5-C6-N7-C8 157°; C6-N7-C8-O9 82°; N7-C8-O9-H24 56°; C6-N7-C10-C11 78°; N7-C10-C11-N12 110° | 2.56 |
| 4 | N5-C6-N7-C8 157°; C6-N7-C8-O9 82°; N7-C8-O9-H24 55°; C6-N7-C10-C11 77°; N7-C10-C11-N12 107° | 2.74 |

**O=[N+]([O-])[C@@H](Br)CO**

| conformer | shape | ΔE (kcal/mol) |
| --- | --- | --- |
| 1 | O1-N2-C4-Br5 92°; N2-C4-C6-O7 -72°; C4-C6-O7-H11 58°; hydrogen bond O7-H···O3 2.11 Å | 0.00 |
| 2 | O1-N2-C4-Br5 166°; N2-C4-C6-O7 -59°; C4-C6-O7-H11 -62° | 0.22 |
| 3 | O1-N2-C4-Br5 120°; N2-C4-C6-O7 174°; C4-C6-O7-H11 70° | 0.23 |
| 4 | O1-N2-C4-Br5 100°; N2-C4-C6-O7 168°; C4-C6-O7-H11 157° | 2.02 |
| 5 | O1-N2-C4-Br5 171°; N2-C4-C6-O7 -60°; C4-C6-O7-H11 168° | 2.53 |

**CC(=O)CC(=O)/C=C/[C@@H](O)c1ccc(Cl)cc1**

| conformer | shape | ΔE (kcal/mol) |
| --- | --- | --- |
| 1 | C1-C2-C4-C5 -78°; C2-C4-C5-O6 96°; C4-C5-C7-C8 7°; C7-C8-C9-O10 -2°; C8-C9-O10-H26 175° | 0.00 |
| 2 | C1-C2-C4-C5 -77°; C2-C4-C5-O6 95°; C4-C5-C7-C8 7°; C7-C8-C9-O10 -2°; C8-C9-O10-H26 175° | 0.01 |
| 3 | C1-C2-C4-C5 75°; C2-C4-C5-O6 -96°; C4-C5-C7-C8 -9°; C7-C8-C9-O10 -6°; C8-C9-O10-H26 172° | 0.19 |
| 4 | C1-C2-C4-C5 60°; C2-C4-C5-O6 -107°; C4-C5-C7-C8 -3°; C7-C8-C9-O10 -10°; C8-C9-O10-H26 -61° | 1.16 |

**CC(=O)CC(=O)/C=C\[C@@H](O)c1ccc(Cl)cc1**

| conformer | shape | ΔE (kcal/mol) |
| --- | --- | --- |
| 1 | C1-C2-C4-C5 87°; C2-C4-C5-O6 -100°; C4-C5-C7-C8 162°; C7-C8-C9-O10 73°; C8-C9-O10-H26 -70°; hydrogen bond O10-H···O6 1.97 Å | 0.00 |
| 2 | C1-C2-C4-C5 -84°; C2-C4-C5-O6 101°; C4-C5-C7-C8 158°; C7-C8-C9-O10 74°; C8-C9-O10-H26 -71°; hydrogen bond O10-H···O6 2.00 Å | 0.38 |
| 3 | C1-C2-C4-C5 180°; C2-C4-C5-O6 104°; C4-C5-C7-C8 156°; C7-C8-C9-O10 75°; C8-C9-O10-H26 -71°; hydrogen bond O10-H···O6 1.99 Å | 0.69 |
| 4 | C1-C2-C4-C5 75°; C2-C4-C5-O6 -1°; C4-C5-C7-C8 160°; C7-C8-C9-O10 75°; C8-C9-O10-H26 -71°; hydrogen bond O10-H···O6 2.01 Å | 0.95 |
| 5 | C1-C2-C4-C5 75°; C2-C4-C5-O6 -1°; C4-C5-C7-C8 -169°; C7-C8-C9-O10 146°; C8-C9-O10-H26 178° | 1.26 |